**Geometry, computed (gas phase, Å, at the energy minimum)**

41
C15H23N3
H -1.745 2.961 -0.026
C -3.647 0.752 0.379
H 0.649 -2.938 -1.562
H -3.908 1.445 1.180
C 1.677 -1.493 -0.361
H 0.993 -2.268 2.124
N -0.119 2.647 1.889
C 3.956 -2.248 -1.817
C 2.730 -2.846 -2.077
H 0.788 2.294 2.172
N -0.791 1.912 -1.576
C -0.146 0.603 -1.466
H 0.872 1.022 0.348
H -0.814 -0.162 -1.878
H -0.367 -1.739 0.078
C 0.439 -1.074 0.400
H 4.996 -0.802 -0.617
H 4.833 -2.536 -2.378
H -4.514 0.125 0.173
H 3.003 -0.138 0.656
H 1.363 -0.556 2.300
C 0.055 0.362 0.034
C 0.631 -1.264 1.906
H -3.775 2.352 -1.134
C -1.732 1.961 -0.453
C -1.249 0.941 0.634
C -3.145 1.514 -0.842
H -0.887 0.939 2.638
H -2.471 -0.476 1.782
H 0.777 0.573 -2.040
H 2.648 -3.605 -2.843
C 4.046 -1.273 -0.827
C 2.917 -0.901 -0.108
H -0.305 -1.123 2.444
H -3.075 0.840 -1.699
C 1.603 -2.470 -1.352
H -2.286 -0.878 0.076
C -2.411 -0.052 0.778
H -0.080 2.616 -1.417
H -0.393 3.357 2.554
N -1.115 1.624 1.927
SMILES: C[C@H](c1ccccc1)[C@H]1CN[C@H]2CCC[C@]21NN

41
C15H23N3
C -3.740 -0.509 0.115
H -3.877 -0.556 1.195
C 1.004 2.191 -0.065
C -3.815 0.956 -0.412
H -2.483 1.186 1.755
H 0.455 -1.752 0.986
H 0.335 -2.155 -0.721
C 2.369 0.080 -0.124
H 0.105 2.644 0.348
C 3.226 -0.501 0.808
N -1.580 0.777 1.562
C 4.423 -1.094 0.415
C 1.065 0.712 0.309
H -1.565 -1.140 2.195
C -0.123 -1.569 0.078
N -1.545 -1.954 0.304
H -1.753 -2.833 -0.146
C -2.316 -0.857 -0.260
H 2.098 0.502 -2.216
H 2.954 -0.488 1.856
H 4.208 -0.541 -2.916
H 1.010 0.639 1.398
H 0.993 2.320 -1.149
H 1.872 2.722 0.326
H -0.078 0.042 -1.365
H 5.073 -1.538 1.156
C -1.524 0.393 0.146
H -4.339 0.992 -1.366
H -4.371 1.592 0.274
H -0.399 -0.183 2.837
H -2.063 1.481 -1.640
C -2.341 1.454 -0.587
C -0.120 -0.053 -0.276
H 5.710 -1.570 -1.237
C 3.936 -0.534 -1.870
H -4.487 -1.149 -0.349
H -2.281 -0.885 -1.363
C 4.782 -1.112 -0.927
N -1.374 -0.216 2.572
H -2.189 2.450 -0.175
C 2.743 0.055 -1.470
SMILES: C[C@H](c1ccccc1)[C@H]1CN[C@H]2CCC[C@@]21NN

18
C6H10N2
C -1.147 -0.192 -0.481
N 1.404 -2.067 2.731
H -0.904 2.426 0.168
H -1.715 0.125 0.409
H 0.529 0.794 1.300
H 1.871 0.873 0.137
H -0.321 -2.079 -1.146
H 1.723 -1.463 -0.326
C 1.206 -1.649 1.670
C 0.937 -1.112 0.340
H -1.150 2.263 -1.584
C 0.898 0.425 0.329
C -0.454 -1.527 -0.219
H -1.830 -0.221 -1.329
H 0.433 2.734 -0.961
C -0.437 2.107 -0.776
H -1.004 -2.152 0.478
N -0.039 0.716 -0.740
SMILES: CN1CC[C@H](C#N)C1

36
C12H16N5O2P
C -2.119 -4.574 0.344
H -1.101 5.815 1.091
C -1.604 -0.263 -0.296
P 0.651 4.232 0.531
H 0.043 4.831 -1.782
N -2.331 -4.277 -0.885
C 0.330 2.547 -0.058
H -1.744 4.538 0.040
H -1.446 4.220 1.762
C -0.231 -0.257 -0.950
H 1.778 1.691 1.172
H 0.870 6.152 -0.934
N 1.806 -2.150 0.454
O -1.694 -1.297 0.706
C 0.854 5.074 -1.092
C 1.484 -4.135 -0.124
N 0.976 -2.914 -0.252
H 1.013 -4.976 -0.601
C 0.855 0.098 0.026
H -0.251 0.490 -1.746
H -2.136 -5.541 0.811
N 2.817 -2.798 1.037
O -1.853 -3.493 1.128
H 2.457 -0.414 1.308
H -0.439 2.405 -0.815
C 1.020 1.497 0.419
N -2.207 -2.878 -0.973
C -1.923 -2.498 0.226
H -1.791 0.654 0.255
H -2.384 -0.422 -1.038
H 1.802 4.782 -1.539
H 3.301 -4.834 1.005
C 1.707 -0.762 0.616
C -1.081 4.745 0.881
H -0.055 -1.225 -1.408
C 2.629 -4.062 0.679
SMILES: CP(C)/C=C/C(=C/n1nccn1)CCOc1nnco1

36
C12H16N5O2P
H -1.764 3.492 0.485
C -1.709 -1.221 2.713
N 2.370 -0.115 1.470
C 0.620 0.364 -1.005
H 1.759 1.772 1.947
C -1.635 0.658 1.795
H -0.484 1.656 -2.258
H -1.837 1.883 -0.274
N -2.074 -1.416 1.500
H 1.007 -0.634 -0.866
H -2.693 0.589 -3.573
O -1.409 0.079 2.989
H -0.677 -2.906 -3.185
C 0.887 1.306 0.074
H 0.814 -2.307 -2.464
C -2.364 -0.399 -3.253
H 0.650 3.304 0.799
C -0.254 -2.115 -2.566
C -1.296 2.513 0.428
H -2.685 -0.572 -2.225
C 0.179 2.638 0.077
H -2.827 -1.135 -3.910
N -2.033 -0.155 0.875
N 2.498 -1.197 0.707
O -1.427 1.956 1.756
C -0.108 0.649 -2.099
H -1.617 -1.937 3.508
C 1.646 1.048 1.156
C 3.557 -1.378 2.647
N 2.993 -0.176 2.650
P -0.533 -0.515 -3.414
H 3.525 -2.985 1.072
H 4.139 -1.717 3.485
H -0.722 -2.137 -1.580
H 0.254 3.119 -0.900
C 3.250 -2.013 1.439
SMILES: CP(C)/C=C/C(=C\n1nccn1)CCOc1nnco1

36
C12H16N5O2P
C 1.154 2.325 4.039
H 0.357 -3.547 -2.704
C 0.883 2.396 -0.002
H -0.055 -0.341 3.401
H -2.614 1.188 -1.753
H 1.185 1.701 4.931
H -0.919 0.949 2.536
H 0.176 2.802 3.972
C 1.207 2.542 1.295
O -1.956 -0.136 -0.305
H 0.727 3.301 -0.584
H 1.359 3.562 1.638
H -0.081 -0.326 1.637
C -1.801 1.099 -1.036
N -2.652 -1.224 -2.283
N 1.548 -1.135 -1.123
H 1.921 3.091 4.140
H 2.974 -3.839 -1.754
C -0.453 1.155 -1.734
C 1.558 0.145 -0.546
C 0.979 -2.873 -2.142
H 2.399 0.257 0.123
O -2.270 -2.353 -0.413
C -2.294 -1.167 -1.045
C -2.645 -3.191 -1.418
N 2.631 -1.907 -1.022
C 2.289 -3.017 -1.668
H -0.425 2.102 -2.280
H -0.386 0.346 -2.455
C -0.041 0.304 2.522
N 0.526 -1.676 -1.781
H -1.887 1.870 -0.275
H -2.720 -4.240 -1.197
C 0.692 1.146 -0.757
P 1.515 1.281 2.571
N -2.879 -2.592 -2.527
SMILES: CP(C)/C=C\C(=C\n1nccn1)CCOc1nnco1